**Computed conformers (gas phase, atoms numbered as in the SMILES, hydrogens last, ±0.4 kJ/mol)**

**O[C@H](C1CCC1)[C@@H](O)CCF**

| conformer | shape | ΔE (kJ/mol) |
| --- | --- | --- |
| 1 | H12-O1-C2-C3 176°; O1-C2-C3-C4 67°; O1-C2-C7-O8 -61°; C2-C7-O8-H22 165°; C2-C7-C9-C10 173° | 0.00 |
| 2 | H12-O1-C2-C3 64°; O1-C2-C3-C4 60°; O1-C2-C7-O8 -51°; C2-C7-O8-H22 29°; C2-C7-C9-C10 -74°; hydrogen bond O8-H···O1 2.16 Å | 0.31 |
| 3 | H12-O1-C2-C3 -56°; O1-C2-C3-C4 -54°; O1-C2-C7-O8 178°; C2-C7-O8-H22 167°; C2-C7-C9-C10 168° | 1.06 |
| 4 | H12-O1-C2-C3 -158°; O1-C2-C3-C4 54°; O1-C2-C7-O8 -170°; C2-C7-O8-H22 -59°; C2-C7-C9-C10 -55° | 1.44 |
| 5 | H12-O1-C2-C3 -50°; O1-C2-C3-C4 55°; O1-C2-C7-O8 57°; C2-C7-O8-H22 -48°; C2-C7-C9-C10 173°; hydrogen bond O8-H···O1 2.21 Å | 4.02 |

**O[C@@H]([C@@H](O)CCc1ccccc1)[C@H]1CO1**

| conformer | shape | ΔE (kJ/mol) |
| --- | --- | --- |
| 1 | H16-O1-C2-C3 -161°; O1-C2-C3-O4 54°; C2-C3-O4-H19 -50°; C2-C3-C5-C6 173°; C3-C5-C6-C7 177°; hydrogen bond O1-H···O15 2.13 Å; hydrogen bond O4-H···O1 2.22 Å | 0.00 |
| 2 | H16-O1-C2-C3 -160°; O1-C2-C3-O4 -180°; C2-C3-O4-H19 -161°; C2-C3-C5-C6 -175°; C3-C5-C6-C7 -52°; hydrogen bond O1-H···O15 2.13 Å | 4.52 |
| 3 | H16-O1-C2-C3 -40°; O1-C2-C3-O4 55°; C2-C3-O4-H19 -174°; C2-C3-C5-C6 161°; C3-C5-C6-C7 59°; hydrogen bond O1-H···O4 2.12 Å | 4.62 |
| 4 | H16-O1-C2-C3 -176°; O1-C2-C3-O4 -59°; C2-C3-O4-H19 47°; C2-C3-C5-C6 180°; C3-C5-C6-C7 179°; hydrogen bond O4-H···O1 2.23 Å | 4.97 |
| 5 | H16-O1-C2-C3 -174°; O1-C2-C3-O4 57°; C2-C3-O4-H19 -52°; C2-C3-C5-C6 178°; C3-C5-C6-C7 -63° | 5.85 |

**O[C@@H]([C@H](O)CCc1ccccc1)[C@@H]1CO1**

| conformer | shape | ΔE (kJ/mol) |
| --- | --- | --- |
| 1 | H16-O1-C2-C3 -170°; O1-C2-C3-O4 56°; C2-C3-O4-H19 -49°; C2-C3-C5-C6 -179°; C3-C5-C6-C7 62°; hydrogen bond O4-H···O1 2.23 Å | 0.00 |
| 2 | H16-O1-C2-C3 -31°; O1-C2-C3-O4 50°; C2-C3-O4-H19 54°; C2-C3-C5-C6 -71°; C3-C5-C6-C7 -180°; hydrogen bond O1-H···O4 2.12 Å; hydrogen bond O4-H···O15 2.02 Å | 1.44 |
| 3 | H16-O1-C2-C3 179°; O1-C2-C3-O4 -57°; C2-C3-O4-H19 46°; C2-C3-C5-C6 179°; C3-C5-C6-C7 180°; hydrogen bond O4-H···O1 2.19 Å | 1.94 |
| 4 | H16-O1-C2-C3 -90°; O1-C2-C3-O4 -170°; C2-C3-O4-H19 179°; C2-C3-C5-C6 -162°; C3-C5-C6-C7 -61°; hydrogen bond O1-H···O15 2.11 Å | 3.08 |
| 5 | H16-O1-C2-C3 -170°; O1-C2-C3-O4 61°; C2-C3-O4-H19 -55°; C2-C3-C5-C6 -62°; C3-C5-C6-C7 -174° | 6.58 |

**O[C@H]([C@@H]1CO1)[C@@H](O)CCc1ccccc1**

| conformer | shape | ΔE (kJ/mol) |
| --- | --- | --- |
| 1 | H16-O1-C2-C3 38°; O1-C2-C3-C4 36°; O1-C2-C6-O7 -58°; C2-C6-O7-H22 48°; C2-C6-C8-C9 177°; hydrogen bond O1-H···O5 2.14 Å; hydrogen bond O7-H···O1 2.30 Å | 0.00 |
| 2 | H16-O1-C2-C3 -44°; O1-C2-C3-C4 121°; O1-C2-C6-O7 56°; C2-C6-O7-H22 -46°; C2-C6-C8-C9 72°; hydrogen bond O7-H···O1 2.17 Å | 2.03 |
| 3 | H16-O1-C2-C3 93°; O1-C2-C3-C4 6°; O1-C2-C6-O7 49°; C2-C6-O7-H22 58°; C2-C6-C8-C9 60°; hydrogen bond O1-H···O7 2.08 Å; hydrogen bond O7-H···O5 2.07 Å | 4.15 |
| 4 | H16-O1-C2-C3 -63°; O1-C2-C3-C4 144°; O1-C2-C6-O7 -61°; C2-C6-O7-H22 49°; C2-C6-C8-C9 -179°; hydrogen bond O7-H···O1 2.26 Å | 5.94 |
| 5 | H16-O1-C2-C3 -49°; O1-C2-C3-C4 130°; O1-C2-C6-O7 56°; C2-C6-O7-H22 -49°; C2-C6-C8-C9 65°; hydrogen bond O7-H···O1 2.21 Å | 6.35 |

**O[C@@H](CCc1ccccc1)[C@@H](O)OC(F)(F)F**

| conformer | shape | ΔE (kJ/mol) |
| --- | --- | --- |
| 1 | H18-O1-C2-C3 170°; O1-C2-C3-C4 -63°; C2-C3-C4-C5 -61°; C3-C4-C5-C6 102°; O1-C2-C11-O12 -55°; hydrogen bond O12-H···O1 2.25 Å | 0.00 |
| 2 | H18-O1-C2-C3 171°; O1-C2-C3-C4 -177°; C2-C3-C4-C5 174°; C3-C4-C5-C6 86°; O1-C2-C11-O12 -55°; hydrogen bond O12-H···O1 2.23 Å | 5.91 |
| 3 | H18-O1-C2-C3 -175°; O1-C2-C3-C4 39°; C2-C3-C4-C5 64°; C3-C4-C5-C6 74°; O1-C2-C11-O12 50° | 6.56 |
| 4 | H18-O1-C2-C3 62°; O1-C2-C3-C4 -81°; C2-C3-C4-C5 60°; C3-C4-C5-C6 76°; O1-C2-C11-O12 46°; hydrogen bond O12-H···O1 2.02 Å | 11.89 |
| 5 | H18-O1-C2-C3 -14°; O1-C2-C3-C4 65°; C2-C3-C4-C5 -67°; C3-C4-C5-C6 -61°; O1-C2-C11-O12 -38°; hydrogen bond O12-H···O1 2.06 Å | 12.93 |

**O[C@@H](CCc1ccccc1)[C@@H](O)c1ccco1**

| conformer | shape | ΔE (kJ/mol) |
| --- | --- | --- |
| 1 | H18-O1-C2-C3 -166°; O1-C2-C3-C4 -59°; C2-C3-C4-C5 -62°; C3-C4-C5-C6 98°; O1-C2-C11-O12 53°; hydrogen bond O1-H···O12 2.18 Å | 0.00 |
| 2 | H18-O1-C2-C3 174°; O1-C2-C3-C4 -58°; C2-C3-C4-C5 -60°; C3-C4-C5-C6 -79°; O1-C2-C11-O12 -50°; hydrogen bond O12-H···O1 2.18 Å | 2.21 |
| 3 | H18-O1-C2-C3 -169°; O1-C2-C3-C4 58°; C2-C3-C4-C5 87°; C3-C4-C5-C6 65°; O1-C2-C11-O12 53°; hydrogen bond O1-H···O12 2.17 Å | 2.66 |
| 4 | H18-O1-C2-C3 -172°; O1-C2-C3-C4 -60°; C2-C3-C4-C5 -180°; C3-C4-C5-C6 -85°; O1-C2-C11-O12 58°; hydrogen bond O1-H···O12 2.21 Å | 4.80 |
| 5 | H18-O1-C2-C3 -169°; O1-C2-C3-C4 64°; C2-C3-C4-C5 -175°; C3-C4-C5-C6 90°; O1-C2-C11-O12 56°; hydrogen bond O1-H···O12 2.24 Å | 5.06 |